Acidities, calculated (isolated molecules, 298.15 K, from a machine-learned potential, ±3 kJ/mol):

**O=C(C#Cc1cccc2ccc(CO)cc12)n1nnc(F)n1**

ion formed: atom; deprotonation enthalpy (kJ/mol)
O=C(C#Cc1cccc2ccc(C[O-])cc12)n1nnc(F)n1: O; 1508

**O=C(C(Br)C(F)F)n1ccc2cnc([N+](=O)[O-])nc21**

O=C([C-](Br)C(F)F)n1ccc2cnc([N+](=O)[O-])nc21: C; 1376

**O=C(C(c1conn1)S(=O)(=O)Nc1nncc(F)n1)n1cnnc1**

O=C(C(c1conn1)S(=O)(=O)[N-]c1nncc(F)n1)n1cnnc1: N; 1263
O=C([C-](c1conn1)S(=O)(=O)Nc1nncc(F)n1)n1cnnc1: C; 1292

**O=C(C1CC1)C1CC1S(=O)(=O)Nc1ccccc1**

O=C(C1CC1)C1CC1S(=O)(=O)[N-]c1ccccc1: N; 1383
O=C([C-]1CC1S(=O)(=O)Nc1ccccc1)C1CC1: C; 1460
O=C(C1CC1)C1C[C-]1S(=O)(=O)Nc1ccccc1: C; 1514
O=C([C-]1CC1)C1CC1S(=O)(=O)Nc1ccccc1: C; 1535

**O=C(C1CCC(Br)C1)C1CCCCN(CC(F)(F)F)C1**

O=C([C-]1CCCCN(CC(F)(F)F)C1)C1CCC(Br)C1: C; 1475
O=C([C-]1CCC(Br)C1)C1CCCCN(CC(F)(F)F)C1: C; 1484

**O=C(C1CCC1)N(c1ccccc1)C(F)F**

O=C([C-]1CCC1)N(c1ccccc1)C(F)F: C; 1513